## Bond strengths (calculated, gas phase, 298.15 K, machine-learned potential, ±0.02 eV)

### CC(C)(C)CNCC(F)(F)F

{"bond": "C-C", "radicals_formed": "tert-butyl radical, C[C](C)C + [CH2]NCC(F)(F)F", "bond_dissociation_enthalpy_ev": 3.486}
{"bond": "C-N", "radicals_formed": "CC(C)(C)C[NH] + [CH2]C(F)(F)F", "bond_dissociation_enthalpy_ev": 3.642}
{"bond": "C-N", "radicals_formed": "[CH2]C(C)(C)C + [NH]CC(F)(F)F", "bond_dissociation_enthalpy_ev": 3.688}
{"bond": "C-C", "radicals_formed": "methyl radical, [CH3] + C[C](C)CNCC(F)(F)F", "bond_dissociation_enthalpy_ev": 3.794}
{"bond": "C-H", "radicals_formed": "CC(C)(C)CN[CH]C(F)(F)F + hydrogen atom, [H]", "bond_dissociation_enthalpy_ev": 3.940}
{"bond": "C-C", "radicals_formed": "[CH2]NCC(C)(C)C + F[C](F)F", "bond_dissociation_enthalpy_ev": 4.020}
{"bond": "C-H", "radicals_formed": "CC(C)(C)[CH]NCC(F)(F)F + hydrogen atom, [H]", "bond_dissociation_enthalpy_ev": 4.043}
{"bond": "N-H", "radicals_formed": "CC(C)(C)C[N]CC(F)(F)F + hydrogen atom, [H]", "bond_dissociation_enthalpy_ev": 4.096}
{"bond": "C-H", "radicals_formed": "[CH2]C(C)(C)CNCC(F)(F)F + hydrogen atom, [H]", "bond_dissociation_enthalpy_ev": 4.431}
{"bond": "C-F", "radicals_formed": "CC(C)(C)CNC[C](F)F + fluorine atom, [F]", "bond_dissociation_enthalpy_ev": 5.520}

### CC(C)(C)CNCC1CC1

{"bond": "C-C", "radicals_formed": "tert-butyl radical, C[C](C)C + [CH2]NCC1CC1", "bond_dissociation_enthalpy_ev": 3.435}
{"bond": "C-N", "radicals_formed": "CC(C)(C)C[NH] + [CH2]C1CC1", "bond_dissociation_enthalpy_ev": 3.444}
{"bond": "C-N", "radicals_formed": "[CH2]C(C)(C)C + [NH]CC1CC1", "bond_dissociation_enthalpy_ev": 3.614}
{"bond": "C-C", "radicals_formed": "methyl radical, [CH3] + C[C](C)CNCC1CC1", "bond_dissociation_enthalpy_ev": 3.789}
{"bond": "C-C", "radicals_formed": "[CH2]NCC(C)(C)C + [CH]1CC1", "bond_dissociation_enthalpy_ev": 3.963}
{"bond": "C-H", "radicals_formed": "CC(C)(C)CN[CH]C1CC1 + hydrogen atom, [H]", "bond_dissociation_enthalpy_ev": 3.965}
{"bond": "C-H", "radicals_formed": "CC(C)(C)[CH]NCC1CC1 + hydrogen atom, [H]", "bond_dissociation_enthalpy_ev": 4.000}
{"bond": "N-H", "radicals_formed": "CC(C)(C)C[N]CC1CC1 + hydrogen atom, [H]", "bond_dissociation_enthalpy_ev": 4.043}
{"bond": "C-H", "radicals_formed": "[CH2]C(C)(C)CNCC1CC1 + hydrogen atom, [H]", "bond_dissociation_enthalpy_ev": 4.435}
{"bond": "C-H", "radicals_formed": "CC(C)(C)CNC[C]1CC1 + hydrogen atom, [H]", "bond_dissociation_enthalpy_ev": 4.640}
{"bond": "C-H", "radicals_formed": "CC(C)(C)CNCC1[CH]C1 + hydrogen atom, [H]", "bond_dissociation_enthalpy_ev": 4.723}

### CC(C)(C)CNCCc1ccccc1

{"bond": "C-C", "radicals_formed": "[CH2]NCC(C)(C)C + benzyl radical, [CH2]c1ccccc1", "bond_dissociation_enthalpy_ev": 3.087}
{"bond": "C-C", "radicals_formed": "tert-butyl radical, C[C](C)C + [CH2]NCCc1ccccc1", "bond_dissociation_enthalpy_ev": 3.439}
{"bond": "C-N", "radicals_formed": "CC(C)(C)C[NH] + [CH2]Cc1ccccc1", "bond_dissociation_enthalpy_ev": 3.622}
{"bond": "C-N", "radicals_formed": "[CH2]C(C)(C)C + [NH]CCc1ccccc1", "bond_dissociation_enthalpy_ev": 3.656}
{"bond": "C-C", "radicals_formed": "methyl radical, [CH3] + C[C](C)CNCCc1ccccc1", "bond_dissociation_enthalpy_ev": 3.809}
{"bond": "C-H", "radicals_formed": "CC(C)(C)CNC[CH]c1ccccc1 + hydrogen atom, [H]", "bond_dissociation_enthalpy_ev": 3.894}
{"bond": "C-H", "radicals_formed": "CC(C)(C)CN[CH]Cc1ccccc1 + hydrogen atom, [H]", "bond_dissociation_enthalpy_ev": 3.960}
{"bond": "C-H", "radicals_formed": "CC(C)(C)[CH]NCCc1ccccc1 + hydrogen atom, [H]", "bond_dissociation_enthalpy_ev": 4.009}
{"bond": "N-H", "radicals_formed": "CC(C)(C)C[N]CCc1ccccc1 + hydrogen atom, [H]", "bond_dissociation_enthalpy_ev": 4.069}
{"bond": "C-H", "radicals_formed": "[CH2]C(C)(C)CNCCc1ccccc1 + hydrogen atom, [H]", "bond_dissociation_enthalpy_ev": 4.446}
{"bond": "C-C", "radicals_formed": "[CH2]CNCC(C)(C)C + phenyl radical, [c]1ccccc1", "bond_dissociation_enthalpy_ev": 4.513}
{"bond": "C-H", "radicals_formed": "CC(C)(C)CNCCc1c[c]ccc1 + hydrogen atom, [H]", "bond_dissociation_enthalpy_ev": 4.876}
{"bond": "C-H", "radicals_formed": "CC(C)(C)CNCCc1[c]cccc1 + hydrogen atom, [H]", "bond_dissociation_enthalpy_ev": 4.877}
{"bond": "C-H", "radicals_formed": "CC(C)(C)CNCCc1cc[c]cc1 + hydrogen atom, [H]", "bond_dissociation_enthalpy_ev": 4.895}

### CC(C)(C)CNCCl

{"bond": "C-C", "radicals_formed": "tert-butyl radical, C[C](C)C + [CH2]NCCl", "bond_dissociation_enthalpy_ev": 3.537}
{"bond": "C-Cl", "radicals_formed": "[CH2]NCC(C)(C)C + chlorine atom, [Cl]", "bond_dissociation_enthalpy_ev": 3.560}
{"bond": "C-N", "radicals_formed": "CC(C)(C)C[NH] + [CH2]Cl", "bond_dissociation_enthalpy_ev": 3.716}
{"bond": "C-C", "radicals_formed": "methyl radical, [CH3] + C[C](C)CNCCl", "bond_dissociation_enthalpy_ev": 3.796}
{"bond": "C-N", "radicals_formed": "[CH2]C(C)(C)C + [NH]CCl", "bond_dissociation_enthalpy_ev": 3.806}
{"bond": "C-H", "radicals_formed": "CC(C)(C)[CH]NCCl + hydrogen atom, [H]", "bond_dissociation_enthalpy_ev": 4.093}
{"bond": "C-H", "radicals_formed": "CC(C)(C)CN[CH]Cl + hydrogen atom, [H]", "bond_dissociation_enthalpy_ev": 4.177}
{"bond": "N-H", "radicals_formed": "CC(C)(C)C[N]CCl + hydrogen atom, [H]", "bond_dissociation_enthalpy_ev": 4.267}
{"bond": "C-H", "radicals_formed": "[CH2]C(C)(C)CNCCl + hydrogen atom, [H]", "bond_dissociation_enthalpy_ev": 4.409}

### CC(C)(C)CNCF

{"bond": "C-C", "radicals_formed": "tert-butyl radical, C[C](C)C + [CH2]NCF", "bond_dissociation_enthalpy_ev": 3.531}
{"bond": "C-N", "radicals_formed": "[CH2]C(C)(C)C + [NH]CF", "bond_dissociation_enthalpy_ev": 3.757}
{"bond": "C-C", "radicals_formed": "methyl radical, [CH3] + C[C](C)CNCF", "bond_dissociation_enthalpy_ev": 3.796}
{"bond": "C-N", "radicals_formed": "CC(C)(C)C[NH] + [CH2]F", "bond_dissociation_enthalpy_ev": 3.956}
{"bond": "C-H", "radicals_formed": "CC(C)(C)[CH]NCF + hydrogen atom, [H]", "bond_dissociation_enthalpy_ev": 4.094}
{"bond": "N-H", "radicals_formed": "CC(C)(C)C[N]CF + hydrogen atom, [H]", "bond_dissociation_enthalpy_ev": 4.265}
{"bond": "C-H", "radicals_formed": "CC(C)(C)CN[CH]F + hydrogen atom, [H]", "bond_dissociation_enthalpy_ev": 4.298}
{"bond": "C-H", "radicals_formed": "[CH2]C(C)(C)CNCF + hydrogen atom, [H]", "bond_dissociation_enthalpy_ev": 4.438}
{"bond": "C-F", "radicals_formed": "[CH2]NCC(C)(C)C + fluorine atom, [F]", "bond_dissociation_enthalpy_ev": 4.876}

### CC(C)(C)CNCN

{"bond": "C-N", "radicals_formed": "CC(C)(C)C[NH] + [CH2]N", "bond_dissociation_enthalpy_ev": 3.356}
{"bond": "C-C", "radicals_formed": "tert-butyl radical, C[C](C)C + [CH2]NCN", "bond_dissociation_enthalpy_ev": 3.450}
{"bond": "C-N", "radicals_formed": "[CH2]NCC(C)(C)C + amino radical, [NH2]", "bond_dissociation_enthalpy_ev": 3.508}
{"bond": "C-N", "radicals_formed": "[CH2]C(C)(C)C + [NH]CN", "bond_dissociation_enthalpy_ev": 3.583}
{"bond": "C-C", "radicals_formed": "methyl radical, [CH3] + C[C](C)CNCN", "bond_dissociation_enthalpy_ev": 3.798}
{"bond": "C-H", "radicals_formed": "CC(C)(C)CN[CH]N + hydrogen atom, [H]", "bond_dissociation_enthalpy_ev": 3.959}
{"bond": "C-H", "radicals_formed": "CC(C)(C)[CH]NCN + hydrogen atom, [H]", "bond_dissociation_enthalpy_ev": 4.013}
{"bond": "N-H", "radicals_formed": "CC(C)(C)C[N]CN + hydrogen atom, [H]", "bond_dissociation_enthalpy_ev": 4.030}
{"bond": "N-H", "radicals_formed": "CC(C)(C)CNC[NH] + hydrogen atom, [H]", "bond_dissociation_enthalpy_ev": 4.332}
{"bond": "C-H", "radicals_formed": "[CH2]C(C)(C)CNCN + hydrogen atom, [H]", "bond_dissociation_enthalpy_ev": 4.418}

### CC(C)(C)CNCO

{"bond": "C-C", "radicals_formed": "tert-butyl radical, C[C](C)C + [CH2]NCO", "bond_dissociation_enthalpy_ev": 3.428}
{"bond": "C-N", "radicals_formed": "CC(C)(C)C[NH] + [CH2]O", "bond_dissociation_enthalpy_ev": 3.630}
{"bond": "C-N", "radicals_formed": "[CH2]C(C)(C)C + [NH]CO", "bond_dissociation_enthalpy_ev": 3.648}
{"bond": "C-C", "radicals_formed": "methyl radical, [CH3] + C[C](C)CNCO", "bond_dissociation_enthalpy_ev": 3.796}
{"bond": "C-O", "radicals_formed": "[CH2]NCC(C)(C)C + hydroxyl radical, [OH]", "bond_dissociation_enthalpy_ev": 3.967}
{"bond": "C-H", "radicals_formed": "CC(C)(C)[CH]NCO + hydrogen atom, [H]", "bond_dissociation_enthalpy_ev": 3.991}
{"bond": "C-H", "radicals_formed": "CC(C)(C)CN[CH]O + hydrogen atom, [H]", "bond_dissociation_enthalpy_ev": 4.103}
{"bond": "N-H", "radicals_formed": "CC(C)(C)C[N]CO + hydrogen atom, [H]", "bond_dissociation_enthalpy_ev": 4.114}
{"bond": "C-H", "radicals_formed": "[CH2]C(C)(C)CNCO + hydrogen atom, [H]", "bond_dissociation_enthalpy_ev": 4.448}
{"bond": "O-H", "radicals_formed": "CC(C)(C)CNC[O] + hydrogen atom, [H]", "bond_dissociation_enthalpy_ev": 4.551}

### CC(C)(C)CNCS(C)(=O)=O

{"bond": "C-S", "radicals_formed": "[CH2]NCC(C)(C)C + C[S](=O)=O", "bond_dissociation_enthalpy_ev": 2.834}
{"bond": "C-S", "radicals_formed": "CC(C)(C)CNC[S](=O)=O + methyl radical, [CH3]", "bond_dissociation_enthalpy_ev": 2.860}
{"bond": "C-C", "radicals_formed": "tert-butyl radical, C[C](C)C + [CH2]NCS(C)(=O)=O", "bond_dissociation_enthalpy_ev": 3.451}
{"bond": "C-N", "radicals_formed": "[CH2]C(C)(C)C + CS(=O)(=O)C[NH]", "bond_dissociation_enthalpy_ev": 3.693}
{"bond": "C-N", "radicals_formed": "CC(C)(C)C[NH] + [CH2]S(C)(=O)=O", "bond_dissociation_enthalpy_ev": 3.719}
{"bond": "C-C", "radicals_formed": "methyl radical, [CH3] + C[C](C)CNCS(C)(=O)=O", "bond_dissociation_enthalpy_ev": 3.808}
{"bond": "C-H", "radicals_formed": "CC(C)(C)CN[CH]S(C)(=O)=O + hydrogen atom, [H]", "bond_dissociation_enthalpy_ev": 3.810}
{"bond": "C-H", "radicals_formed": "CC(C)(C)[CH]NCS(C)(=O)=O + hydrogen atom, [H]", "bond_dissociation_enthalpy_ev": 3.993}
{"bond": "N-H", "radicals_formed": "CC(C)(C)C[N]CS(C)(=O)=O + hydrogen atom, [H]", "bond_dissociation_enthalpy_ev": 4.089}
{"bond": "C-H", "radicals_formed": "[CH2]C(C)(C)CNCS(C)(=O)=O + hydrogen atom, [H]", "bond_dissociation_enthalpy_ev": 4.420}
{"bond": "C-H", "radicals_formed": "[CH2]S(=O)(=O)CNCC(C)(C)C + hydrogen atom, [H]", "bond_dissociation_enthalpy_ev": 4.526}